Computed enthalpies of isomers (isolated molecules, 298.15 K)

C14H24O (±0.011 eV):

isomer: enthalpy above the lowest of these (eV)
C[C@H]1CCC[C@H]2CCC[C@H]3COCC[C@@]231: 0.079
C[C@H]1CCC[C@H]2CCC[C@@H]3COCC[C@@]231: 0.576
C[C@H]1CCC[C@H]2CCC[C@H]3COCC[C@]231: 0.012
C[C@H]1CCC[C@H]2CCC[C@@H]3COCC[C@]231: 0.000

C11H11NOS2 (±0.03 eV):

CSCSC(=O)Cc1ccc(C#N)cc1: 0.000
ONc1sccc1CSc1ccccc1: 1.801

C12H13NO4 (±0.012 eV):

COC(=O)COC(=O)/C=C/c1ccc(N)cc1: 0.000
COC(=O)COC(=O)/C=C\c1ccc(N)cc1: 0.209

C10H11BO5 (±0.011 eV):

O=C(/C=C(/O)B(O)O)COc1ccccc1: 0.077
O=C(/C=C(\O)B(O)O)COc1ccccc1: 0.000

C9H14N4O2 (±0.011 eV):

NC[C@H](C/C=N\O)c1nc2c([nH]1)CCO2: 0.000
NC[C@H](C/C=N/O)c1nc2c([nH]1)CCO2: 0.011

C10H13FO2S (±0.01 eV):

C#C[C@]1(C=O)CCCC[C@H]1S[C@@H](O)F: 0.148
C#C[C@]1(C=O)CCCC[C@@H]1S[C@H](O)F: 0.000
C#C[C@]1(C=O)CCCC[C@@H]1S[C@@H](O)F: 0.039
C#C[C@]1(C=O)CCCC[C@H]1S[C@H](O)F: 0.086

C13H14N2O2 (±0.012 eV):

Nc1ccc([C@H]2C(=O)NC(=O)[C@H]2C2CC2)cc1: 0.053
Nc1ccc([C@H]2C(=O)NC(=O)[C@@H]2C2CC2)cc1: 0.000

C9H13N (±0.009 eV):

C#C/C=C/N(C)CC(=C)C: 0.000
C#C/C=C\N(C)CC(=C)C: 0.077